**Bond strengths (computed, gas phase, 298.15 K, some bonds left out, from a machine-learned potential, ±2 kJ/mol)**

CC(=O)COC(=O)C(N)Cc1ccccc1:

bond: radicals formed; bond dissociation enthalpy (kJ/mol)
C-C: CC(=O)COC(=O)[CH]N + benzyl radical, [CH2]c1ccccc1; 250
C-H: CC(=O)COC(=O)[C](N)Cc1ccccc1 + hydrogen atom, [H]; 334
C-N: CC(=O)COC(=O)[CH]Cc1ccccc1 + amino radical, [NH2]; 343
C-C: acetyl radical, C[C]=O + [CH2]OC(=O)C(N)Cc1ccccc1; 346
C-C: methyl radical, [CH3] + NC(Cc1ccccc1)C(=O)OC[C]=O; 359
C-C: CC(=O)CO[C]=O + N[CH]Cc1ccccc1; 371
C-H: CC(=O)[CH]OC(=O)C(N)Cc1ccccc1 + hydrogen atom, [H]; 374
C-H: CC(=O)COC(=O)C(N)[CH]c1ccccc1 + hydrogen atom, [H]; 381
C-H: [CH2]C(=O)COC(=O)C(N)Cc1ccccc1 + hydrogen atom, [H]; 401
C-O: CC(=O)C[O] + NC([C]=O)Cc1ccccc1; 414
N-H: CC(=O)COC(=O)C([NH])Cc1ccccc1 + hydrogen atom, [H]; 424
C-C: [CH2]C(N)C(=O)OCC(C)=O + phenyl radical, [c]1ccccc1; 437
C-H: CC(=O)COC(=O)C(N)Cc1c[c]ccc1 + hydrogen atom, [H]; 470
C-H: CC(=O)COC(=O)C(N)Cc1cc[c]cc1 + hydrogen atom, [H]; 471
C-H: CC(=O)COC(=O)C(N)Cc1[c]cccc1 + hydrogen atom, [H]; 471

ON=Cc1cc(O)cc(NO)n1:

N-O: [NH]c1cc(O)cc(C=NO)n1 + hydroxyl radical, [OH]; 227
N-O: hydroxyl radical, [OH] + [N]=Cc1cc(O)cc(NO)n1; 264
O-H: [O]Nc1cc(O)cc(C=NO)n1 + hydrogen atom, [H]; 302
N-H: O[N]c1cc(O)cc(C=NO)n1 + hydrogen atom, [H]; 320
O-H: [O]N=Cc1cc(O)cc(NO)n1 + hydrogen atom, [H]; 346
C-N: ON=Cc1cc(O)c[c]n1 + [NH]O; 358
O-H: [O]c1cc(C=NO)nc(NO)c1 + hydrogen atom, [H]; 401
C-C: [CH]=NO + ONc1cc(O)c[c]n1; 455
C-O: ON=Cc1c[c]cc(NO)n1 + hydroxyl radical, [OH]; 474
C-H: ON=Cc1cc(O)[c]c(NO)n1 + hydrogen atom, [H]; 484
C-H: ON=Cc1[c]c(O)cc(NO)n1 + hydrogen atom, [H]; 486

N#CCC(=O)NCc1ccccc1:

C-C: [CH2]C#N + O=[C]NCc1ccccc1; 337
C-N: N#CCC([NH])=O + benzyl radical, [CH2]c1ccccc1; 365
C-H: N#CCC(=O)N[CH]c1ccccc1 + hydrogen atom, [H]; 369
C-H: N#C[CH]C(=O)NCc1ccccc1 + hydrogen atom, [H]; 383
C-C: [CH2]NC(=O)CC#N + phenyl radical, [c]1ccccc1; 404
C-N: N#CC[C]=O + [NH]Cc1ccccc1; 424
N-H: N#CCC(=O)[N]Cc1ccccc1 + hydrogen atom, [H]; 463
C-H: N#CCC(=O)NCc1[c]cccc1 + hydrogen atom, [H]; 471
C-H: N#CCC(=O)NCc1c[c]ccc1 + hydrogen atom, [H]; 471
C-H: N#CCC(=O)NCc1cc[c]cc1 + hydrogen atom, [H]; 472
C-C: [C]#N + [CH2]C(=O)NCc1ccccc1; 488

O=CN=CC=Cc1ccc(Cl)cc1:

C-H: O=[C]N=CC=Cc1ccc(Cl)cc1 + hydrogen atom, [H]; 277
C-N: formyl radical, [CH]=O + [N]=CC=Cc1ccc(Cl)cc1; 327
C-Cl: O=CN=CC=Cc1cc[c]cc1 + chlorine atom, [Cl]; 406
C-H: O=CN=[C]C=Cc1ccc(Cl)cc1 + hydrogen atom, [H]; 418
C-H: O=CN=CC=[C]c1ccc(Cl)cc1 + hydrogen atom, [H]; 441
C-H: O=CN=C[C]=Cc1ccc(Cl)cc1 + hydrogen atom, [H]; 451
C-C: [CH]=NC=O + [CH]=Cc1ccc(Cl)cc1; 453
C-H: O=CN=CC=Cc1[c]cc(Cl)cc1 + hydrogen atom, [H]; 471
C-H: O=CN=CC=Cc1c[c]c(Cl)cc1 + hydrogen atom, [H]; 480
C-C: [CH]=CC=NC=O + Clc1cc[c]cc1; 502